# Enthalpies of homolysis, calculated (gas phase, 298.15 K, machine-learned potential, ±0.5 kcal/mol)

## C=Cc1ccc(C#N)s1

bond  radicals formed                           enthalpy of homolysis (kcal/mol)
C-C   vinyl radical ([CH]=C) + N#Cc1cc[c]s1     122.3
C-C   C=Cc1cc[c]s1 + [C]#N                      137.1
C-H   [CH]=Cc1ccc(C#N)s1 + hydrogen atom ([H])  111.8
C-H   C=[C]c1ccc(C#N)s1 + hydrogen atom ([H])   100.8
C-H   C=Cc1[c]cc(C#N)s1 + hydrogen atom ([H])   116.4
C-H   C=Cc1c[c]c(C#N)s1 + hydrogen atom ([H])   117.1

## C=Cc1ccc(C(=O)OC)s1

bond  radicals formed                                enthalpy of homolysis (kcal/mol)
C-C   vinyl radical ([CH]=C) + COC(=O)c1cc[c]s1      121.7
C-C   C=Cc1cc[c]s1 + CO[C]=O                         112.5
C-O   C=Cc1ccc([C]=O)s1 + methoxy radical (C[O])     99.2
C-O   C=Cc1ccc(C([O])=O)s1 + methyl radical ([CH3])  88.6
C-H   [CH]=Cc1ccc(C(=O)OC)s1 + hydrogen atom ([H])   111.8
C-H   C=[C]c1ccc(C(=O)OC)s1 + hydrogen atom ([H])    100.9
C-H   C=Cc1[c]cc(C(=O)OC)s1 + hydrogen atom ([H])    116.0
C-H   C=Cc1c[c]c(C(=O)OC)s1 + hydrogen atom ([H])    116.8
C-H   [CH2]OC(=O)c1ccc(C=C)s1 + hydrogen atom ([H])  99.2

## C=Cc1ccc(C2CC2)s1

bond  radicals formed                             enthalpy of homolysis (kcal/mol)
C-C   vinyl radical ([CH]=C) + [c]1ccc(C2CC2)s1   121.8
C-C   C=Cc1cc[c]s1 + [CH]1CC1                     117.2
C-H   [CH]=Cc1ccc(C2CC2)s1 + hydrogen atom ([H])  111.8
C-H   C=[C]c1ccc(C2CC2)s1 + hydrogen atom ([H])   101.8
C-H   C=Cc1[c]cc(C2CC2)s1 + hydrogen atom ([H])   115.4
C-H   C=Cc1c[c]c(C2CC2)s1 + hydrogen atom ([H])   115.3
C-H   C=Cc1ccc([C]2CC2)s1 + hydrogen atom ([H])   92.3
C-H   C=Cc1ccc(C2[CH]C2)s1 + hydrogen atom ([H])  108.4

## C=Cc1ccc(N(C)C)s1

bond  radicals formed                              enthalpy of homolysis (kcal/mol)
C-C   vinyl radical ([CH]=C) + CN(C)c1cc[c]s1      122.6
C-N   C=Cc1cc[c]s1 + C[N]C                         99.0
C-N   C=Cc1ccc([N]C)s1 + methyl radical ([CH3])    58.8
C-H   [CH]=Cc1ccc(N(C)C)s1 + hydrogen atom ([H])   111.7
C-H   C=[C]c1ccc(N(C)C)s1 + hydrogen atom ([H])    101.6
C-H   C=Cc1[c]cc(N(C)C)s1 + hydrogen atom ([H])    115.0
C-H   C=Cc1c[c]c(N(C)C)s1 + hydrogen atom ([H])    115.7
C-H   [CH2]N(C)c1ccc(C=C)s1 + hydrogen atom ([H])  90.1